Ladder of single atoms of C, H, N and O, C5H4N4O4, computed

Start (Å):
C (0.05, -0.02, 0.10); N (0.03, 1.03, -0.07); O (0.05, 1.98, -0.08); H (0.07, 3.12, -0.02); C (0.02, 4.13, 0.03); N (0.01, 5.06, -0.09); O (-0.02, 6.09, 0.07); H (2.16, -0.04, -0.03); C (2.22, 1.06, 0.02); N (2.12, 2.09, 0.08); O (2.16, 3.05, -0.03); H (2.10, 4.03, 0.00); C (2.14, 5.10, -0.05); N (2.09, 6.10, 0.09); O (1.00, 1.13, -0.06); H (1.08, 3.17, 0.06); C (1.03, 5.21, 0.00)

Relaxed: C2H2N2O3 and C3H2N2O
Energy released: 101.3 eV, ±2%

Relaxed positions (Å):
C -0.78 1.00 -0.30
N -1.95 1.18 -0.37
O -3.15 1.18 -0.22
H 0.12 5.35 2.25
C 0.78 5.10 1.43
N 0.73 4.62 0.23
O 0.03 4.16 -0.70
H 1.54 0.28 0.33
C 1.50 1.10 -0.37
N 2.53 1.79 -0.61
O 2.37 2.84 -1.50
H 4.26 3.92 0.74
C 3.42 4.59 0.65
N 3.16 5.78 0.25
O 0.30 1.33 -1.01
H 1.42 3.08 -1.54
C 2.07 4.97 0.76